Reaction energies, calculated (isolated molecules, 298.15 K, ±0.7 kcal/mol)

{"reaction": "C=CN1CC(C(=O)O)CC1=O + ClCl → C=CN1CC(C(=O)O)C(Cl)C1=O + Cl", "delta_h_kcal_per_mol": -26.0, "gibbs_energy_of_reaction_kcal_per_mol": -25.2}
{"reaction": "C=CN1CC(C(=O)O)CC1=O + C=CC=C → O=C(O)C1CC(=O)N(C2CC=CCC2)C1", "delta_h_kcal_per_mol": -36.4, "gibbs_energy_of_reaction_kcal_per_mol": -21.4}
{"reaction": "C=CN1CC(C(=O)O)CC1=O + O → CC(O)N1CC(C(=O)O)CC1=O", "delta_h_kcal_per_mol": -12.7, "gibbs_energy_of_reaction_kcal_per_mol": -1.2}
{"reaction": "C=CN1CC(C(=O)O)CC1=O + Cl → CC(Cl)N1CC(C(=O)O)CC1=O", "delta_h_kcal_per_mol": -14.2, "gibbs_energy_of_reaction_kcal_per_mol": -3.6}
{"reaction": "C=CN1CC(C(=O)OC)CC1=O + BrBr → COC(=O)C1CC(=O)N(C(Br)CBr)C1", "delta_h_kcal_per_mol": -26.4, "gibbs_energy_of_reaction_kcal_per_mol": -14.7}
{"reaction": "C=CN1CC(C(=O)OC)CC1=O + ClCl → C=CN1CC(C(=O)OC)C(Cl)C1=O + Cl", "delta_h_kcal_per_mol": -26.5, "gibbs_energy_of_reaction_kcal_per_mol": -25.7}
{"reaction": "C=CN1CC(C(=O)OC)CC1=O + ClCl → C=CN1CC(C(=O)OCCl)CC1=O + Cl", "delta_h_kcal_per_mol": -28.0, "gibbs_energy_of_reaction_kcal_per_mol": -27.0}
{"reaction": "C=CN1CC(C(=O)OC)CC1=O + Cl → COC(=O)C1CC(=O)N(C(C)Cl)C1", "delta_h_kcal_per_mol": -14.3, "gibbs_energy_of_reaction_kcal_per_mol": -3.6}
{"reaction": "C=CN1CC(C(C)(C)C)CC1=O + C=CC=C → CC(C)(C)C1CC(=O)N(C2CC=CCC2)C1", "delta_h_kcal_per_mol": -35.7, "gibbs_energy_of_reaction_kcal_per_mol": -21.0}
{"reaction": "C=CN1CC(C(C)(C)C)CC1=O + O → CC(C)(C)C1CC(=O)N(CCO)C1", "delta_h_kcal_per_mol": -5.7, "gibbs_energy_of_reaction_kcal_per_mol": 5.8}
{"reaction": "C=CN1CC(C(C)(C)C)CC1=O + BrBr → CC(C)(C)C1CC(=O)N(C(Br)CBr)C1", "delta_h_kcal_per_mol": -26.8, "gibbs_energy_of_reaction_kcal_per_mol": -15.1}
{"reaction": "C=CN1CC(C(C)(C)C)CC1=O + Br → CC(C)(C)C1CC(=O)N(CCBr)C1", "delta_h_kcal_per_mol": -12.7, "gibbs_energy_of_reaction_kcal_per_mol": -1.9}